**Bond dissociation enthalpies, computed (gas phase, 298.15 K, some bonds left out, ±0.6 kcal/mol)**

CCc1nc(C(N)=O)co1

bond: radicals formed; bond dissociation enthalpy (kcal/mol)
C-C: [CH3] + [CH2]c1nc(C(N)=O)co1; 78.5
C-C: [CH2]C + NC(=O)c1co[c]n1; 113.1
C-C: CCc1n[c]co1 + N[C]=O; 110.2
C-N: CCc1nc([C]=O)co1 + [NH2]; 103.2
C-H: [CH2]Cc1nc(C(N)=O)co1 + [H]; 102.5
C-H: C[CH]c1nc(C(N)=O)co1 + [H]; 87.2
N-H: CCc1nc(C([NH])=O)co1 + [H]; 115.7
C-H: CCc1nc(C(N)=O)[c]o1 + [H]; 122.4

O=C1NC(=O)C(c2ccco2)C1B(O)O

C-C: O=C1[CH]C(B(O)O)C(=O)N1 + [c]1ccco1; 104.4
C-B: O=C1[CH]C(c2ccco2)C(=O)N1 + O[B]O; 103.9
B-O: O=C1NC(=O)C(c2ccco2)C1[B]O + [OH]; 151.3
C-H: O=C1NC(=O)C(B(O)O)[C]1c1ccco1 + [H]; 77.5
C-H: O=C1NC(=O)C(c2[c]cco2)C1B(O)O + [H]; 120.5
C-H: O=C1NC(=O)C(c2c[c]co2)C1B(O)O + [H]; 120.1
C-H: O=C1NC(=O)C(c2cc[c]o2)C1B(O)O + [H]; 120.1
C-H: O=C1NC(=O)C(c2ccco2)[C]1B(O)O + [H]; 90.8
O-H: [O]B(O)C1C(=O)NC(=O)C1c1ccco1 + [H]; 117.4